# Geometry, calculated (isolated molecules, Å, at the energy minimum)

## Cc1cc2cc(C(=O)O)c(C=O)cc2nn1, C11H8N2O3

Rotational constants (GHz): 1.206, 0.318, 0.252

24
C11H8N2O3
C 1.4240 1.5146 0.3868
C -1.4369 -1.4960 -0.3422
O -1.0484 1.9958 3.1342
C 0.2950 1.4045 1.2823
N 0.7744 -1.1871 -1.9840
C -2.0979 -3.3978 -1.8653
H -2.3118 -1.6480 0.2753
C -0.0482 2.2462 2.5111
H 1.5257 3.3385 2.2844
H -1.5604 -4.3444 -1.8458
C 2.5401 2.4798 0.4315
N -0.0922 -2.1172 -2.2356
C 0.5830 -0.3673 -0.9112
H -2.4285 -3.2330 -2.8892
O 2.7214 3.3759 1.2331
H 3.2707 2.3333 -0.3762
H -2.9673 -3.4689 -1.2166
H -1.4702 0.3440 1.7170
O 0.7480 3.2322 2.8780
C -1.1942 -2.2873 -1.4382
C -0.6304 0.4192 1.0406
H 2.3797 0.7042 -1.3519
C -0.5164 -0.4791 -0.0469
C 1.5408 0.6379 -0.6711

## CP(C)[C@@H]([C@@H]1C[C@H](C(N)=O)N[C@H]1C=O)C(F)(F)F, C10H16F3N2O2P

Rotational constants (GHz): 0.503, 0.258, 0.235

34
C10H16F3N2O2P
H 2.5302 -1.6327 1.2064
H 0.0090 0.5862 -2.8199
H -0.7426 2.1934 -2.7777
H -1.6227 0.8063 -3.4446
H -1.3089 -1.0085 1.1753
N 0.5313 -1.8988 1.8193
C 1.6222 -3.1702 0.0307
C -0.3694 -0.7592 1.6772
C -0.6856 -0.1228 3.0066
H 0.0655 -0.3004 3.7968
H 0.4251 -1.0680 -0.9019
H -3.7773 1.6586 -1.6791
C 1.5482 -1.8445 0.7711
H 1.9739 -0.2283 -0.6674
C 1.1335 -0.6944 -0.1576
H -3.4595 1.8789 0.0389
F -0.3732 3.5353 -0.6813
H -1.1281 1.7013 1.0247
C -0.4801 1.3408 0.2191
O 0.7440 -4.0071 0.1132
H 2.8274 -4.1896 -1.2524
C 0.4155 0.2435 0.8110
H 1.1695 0.7161 1.4500
P -1.6755 0.6686 -1.0586
H 0.0335 -2.7764 1.7256
H -2.6630 2.9340 -1.1500
F 1.0055 3.0460 0.8911
O -1.6575 0.5709 3.1927
H 3.4743 -2.6734 -0.7299
F 1.2994 2.2337 -1.0774
C -0.9245 1.1257 -2.6708
C 0.3563 2.5364 -0.1696
C -3.0093 1.9220 -0.9523
N 2.7130 -3.3234 -0.7593